## Calculated geometry of C=CC/C=C\C(=C)c1ccncc1, C12H13N (gas phase, Å, at the energy minimum)

Rotational constants (GHz): 1.021, 0.721, 0.487

26
C=CC/C=C\C(=C)c1ccncc1
H 2.7273 -0.1566 1.8817
H -0.4916 -1.3997 -0.3087
C -2.0978 -0.0613 0.1987
H -1.5910 -0.0427 2.7349
H -2.0587 -2.1400 -0.1375
C 0.8113 0.6540 -0.7861
C -1.3989 -1.3806 0.2951
H -1.3577 2.7552 -2.4269
C -0.4530 2.2312 -2.1515
C 2.4151 -0.0575 0.8502
H 3.5710 -0.8217 -2.0780
C 2.8832 -0.4245 -1.3423
C -1.2103 -1.0542 2.7892
H 0.5587 0.8981 1.3406
H 0.4535 2.4757 -2.6862
H -0.6765 -2.8114 1.8002
C -0.4577 1.3197 -1.1647
C -1.7063 1.0566 -0.4305
N 3.2596 -0.5400 -0.0663
C 1.6877 0.1547 -1.7484
H -0.9451 -1.4352 3.7645
C 1.1985 0.5384 0.5479
C -1.0674 -1.8053 1.6985
H -2.4123 1.8792 -0.4486
H -3.0735 -0.0300 0.6723
H 1.4318 0.1979 -2.7979